Geometry of O/N=C/c1cccc2cc(/N=C/c3ccccc3)ccc12, C18H14N2O, computed (isolated molecules, Å, at the energy minimum)

35
C18H14N2O
O -4.736 -2.388 4.159
N -3.793 -1.773 3.324
C -4.250 -0.651 2.916
C -3.550 0.276 2.025
C -4.258 1.421 1.712
C -3.730 2.416 0.870
C -2.480 2.258 0.336
C -1.716 1.099 0.622
C -0.429 0.945 0.054
C 0.333 -0.168 0.323
N 1.631 -0.345 -0.189
C 1.821 -0.116 -1.430
C 3.145 -0.206 -2.050
C 3.270 0.022 -3.420
C 4.514 -0.055 -4.036
C 5.640 -0.360 -3.282
C 5.521 -0.588 -1.911
C 4.282 -0.512 -1.295
C -0.172 -1.155 1.199
C -1.424 -1.040 1.745
C -2.240 0.090 1.476
H -4.297 -3.206 4.402
H -5.240 -0.343 3.248
H -5.246 1.554 2.132
H -4.315 3.298 0.650
H -2.057 3.012 -0.315
H -0.034 1.736 -0.571
H 0.990 0.150 -2.093
H 2.388 0.258 -4.003
H 4.604 0.123 -5.098
H 6.609 -0.422 -3.757
H 6.399 -0.825 -1.326
H 4.170 -0.685 -0.235
H 0.450 -2.010 1.422
H -1.799 -1.810 2.397

Rotational constants (GHz): 0.849, 0.111, 0.101